# Conformers of CC(=O)N([C@H]1CNS[C@H]1N[C@H](O)[C@@H]1N[C@H]2CC[C@H]2O1)C(C)(C)C, calculated (isolated molecules, atoms numbered as in the SMILES, hydrogens last, ±0.004 eV)

conformer	shape	relative energy (eV)
1	C1-C2-N4-C5 162°; C2-N4-C5-C6 -44°; S8-C9-N10-C11 -68°; C9-N10-C11-O12 -69°; N10-C11-O12-H34 -74°; hydrogen bond N7-H···O3 2.27 Å; hydrogen bond N10-H···O3 2.11 Å; hydrogen bond O12-H···N14 2.24 Å	0.000
2	C1-C2-N4-C5 168°; C2-N4-C5-C6 -49°; S8-C9-N10-C11 -83°; C9-N10-C11-O12 -170°; N10-C11-O12-H34 -153°; hydrogen bond N7-H···O3 2.07 Å; hydrogen bond N10-H···O3 2.25 Å; hydrogen bond O12-H···O19 2.06 Å	0.225
3	C1-C2-N4-C5 174°; C2-N4-C5-C6 -48°; S8-C9-N10-C11 -68°; C9-N10-C11-O12 -74°; N10-C11-O12-H34 -177°; hydrogen bond N10-H···O3 2.16 Å	0.275
4	C1-C2-N4-C5 46°; C2-N4-C5-C6 -73°; S8-C9-N10-C11 -110°; C9-N10-C11-O12 -135°; N10-C11-O12-H34 27°; hydrogen bond O12-H···O3 2.06 Å; hydrogen bond N14-H···O12 2.17 Å	0.365